Enthalpies of isomers, calculated (isolated molecules, 298.15 K)

C4H8BrNO2 (±0.4 kcal/mol):

| isomer | ΔH relative to the lowest isomer listed (kcal/mol) |
| --- | --- |
| N[C@@H](CBr)CC(=O)O | 0.0 |
| O=C(CCO)NCBr | 8.7 |

C3H4ClNO3 (±0.18 kcal/mol):

| isomer | ΔH relative to the lowest isomer listed (kcal/mol) |
| --- | --- |
| O=[N+]([O-])/C=C/[C@@H](O)Cl | 0.0 |
| O=[N+]([O-])/C=C\[C@@H](O)Cl | 2.4 |

C10H20F2N4O5S3 (±0.3 kcal/mol):

| isomer | ΔH relative to the lowest isomer listed (kcal/mol) |
| --- | --- |
| COC(F)(F)[C@@H]1C[C@@](NS(=O)(=O)C2CCSCC2)(S(N)(=O)=O)NN1 | 0.0 |
| COC(F)(F)[C@@H]1C[C@](NS(=O)(=O)C2CCSCC2)(S(N)(=O)=O)NN1 | 3.9 |

C5H8FNO2 (±0.19 kcal/mol):

| isomer | ΔH relative to the lowest isomer listed (kcal/mol) |
| --- | --- |
| NC[C@@H]1C(=O)OC[C@H]1F | 0.0 |
| NC[C@@H]1C(=O)OC[C@@H]1F | 0.6 |

C19H32NP (±0.3 kcal/mol):

| isomer | ΔH relative to the lowest isomer listed (kcal/mol) |
| --- | --- |
| C#CN1CCC[C@@H]2[C@@H](C[C@@H]3CCC[C@H](P(C)C)C3)CC[C@@H]21 | 0.0 |
| C#CN1CCC[C@@H]2[C@@H](C[C@@H]3CCC[C@@H](P(C)C)C3)CC[C@H]21 | 0.6 |
| C#CN1CCC[C@@H]2[C@@H](C[C@H]3CCC[C@H](P(C)C)C3)CC[C@H]21 | 0.8 |
| C#CN1CCC[C@@H]2[C@@H](C[C@@H]3CCC[C@H](P(C)C)C3)CC[C@H]21 | 3.0 |

C20H30FNO2 (±1 kcal/mol):

| isomer | ΔH relative to the lowest isomer listed (kcal/mol) |
| --- | --- |
| CCO[C@@H](Oc1cccc(F)c1C)[C@@H]1CCC[C@H]2NCCC[C@@H]2C1 | 0.0 |
| CN(c1ccccc1)[C@@H](CO)[C@@H]1C[C@H](F)C[C@H](C(C)(C)CC=O)C1 | 1.1 |

C12H14ClFN2O3 (±0.3 kcal/mol):

| isomer | ΔH relative to the lowest isomer listed (kcal/mol) |
| --- | --- |
| COC(=O)c1ccc(F)cc1NC[C@@H]1C[C@]1(Cl)NO | 0.0 |
| COC(=O)c1ccc(F)cc1NC[C@@H]1C[C@@]1(Cl)NO | 1.6 |

C7H9NO5 (±0.2 kcal/mol):

| isomer | ΔH relative to the lowest isomer listed (kcal/mol) |
| --- | --- |
| CC(=O)C/C=N\OC(=O)CC(=O)O | 0.0 |
| CC(=O)C/C=N/OC(=O)CC(=O)O | 0.3 |